A distorted molecule, computed positions (nm) and forces (kJ/mol/nm, ±9). Atoms in the order of the SMILES, hydrogens last

Fc1ccc([C@@H]2CCC=C2C2CCC2)cc1:

Energy above the relaxed shape: 14.0 kJ/mol

Positions:
F1 -0.3586 -0.2110 0.3363
C2 -0.2713 -0.1354 0.2672
C3 -0.1624 -0.0820 0.3331
C4 -0.0729 -0.0040 0.2604
C5 -0.0914 0.0201 0.1244
C6 0.0049 0.1083 0.0479
C7 -0.0551 0.2455 0.0083
C8 -0.0979 0.2312 -0.1390
C9 -0.0148 0.1152 -0.1868
C10 0.0423 0.0484 -0.0861
C11 0.1285 -0.0722 -0.0926
C12 0.2780 -0.0579 -0.0526
C13 0.3113 -0.1614 -0.1621
C14 0.1756 -0.1288 -0.2282
C15 -0.2023 -0.0369 0.0614
C16 -0.2932 -0.1146 0.1322
H17 -0.1485 -0.1012 0.4385
H18 0.0128 0.0389 0.3107
H19 0.0936 0.1219 0.1104
H20 0.0228 0.3212 0.0156
H21 -0.1368 0.2750 0.0740
H22 -0.1960 0.2108 -0.1477
H23 -0.0798 0.3225 -0.1957
H24 -0.0064 0.0877 -0.2911
H25 0.0838 -0.1522 -0.0327
H26 0.3147 0.0413 -0.0794
H27 0.3059 -0.0803 0.0501
H28 0.3120 -0.2624 -0.1215
H29 0.4015 -0.1460 -0.2208
H30 0.1861 -0.0491 -0.3018
H31 0.1184 -0.2105 -0.2715
H32 -0.2171 -0.0211 -0.0446
H33 -0.3792 -0.1590 0.0844

Forces:
F1 12 11 -12
C2 -9 -21 15
C3 3 22 -12
C4 -22 -11 26
C5 8 0 -34
C6 29 6 23
C7 29 11 -18
C8 3175 715 282
C9 69 -9 -5
C10 9 -15 -19
C11 -19 -20 41
C12 -3 37 -4
C13 -3 -36 -4
C14 6 6 -14
C15 -2 11 22
C16 0 -2 -9
H17 1 -4 3
H18 14 4 1
H19 -10 -2 -3
H20 13 6 15
H21 -6 -2 -5
H22 -3392 -719 -285
H23 85 14 7
H24 9 -6 1
H25 9 11 -14
H26 1 -11 3
H27 0 -7 5
H28 2 12 -12
H29 -4 1 5
H30 3 0 8
H31 -2 2 -7
H32 0 -7 0
H33 -6 -3 0